# Proton affinities (computed, isolated molecules, 298.15 K, ±0.5 kcal/mol)

## NC(F)C(=O)OCF

ion formed: atom; proton affinity (kcal/mol)
- [NH3+]C(F)C(=O)OCF: N; 198.5
- NC(F)C(=[OH+])OCF: O; 189.4

## NCNc1nnns1

- NCNc1[nH+]nns1: N; 216.0
- NCNc1n[nH+]ns1: N; 215.6
- [NH3+]CNc1nnns1: N; 213.9
- NCNc1nn[nH+]s1: N; 213.6
- NC[NH2+]c1nnns1: N; 194.2

## O=CCl

- [OH+]=CCl: O; 165.7

## C=CN(C)CN(C)C

- C=CN(C)C[NH+](C)C: N; 229.5
- C=C[NH+](C)CN(C)C: N; 222.1